Conformers, computed (gas phase, atoms numbered as in the SMILES, hydrogens last, ±0.1 kcal/mol)

OC[C@H]1O[C@H]1[C@@H]1CO1

conformer: shape | energy above the lowest (kcal/mol)
- 1: H9-O1-C2-C3 72°; O1-C2-C3-O4 -155°; O4-C5-C6-C7 -179°; hydrogen bond O1-H···O8 2.07 Å | 0.00
- 2: H9-O1-C2-C3 -60°; O1-C2-C3-O4 75°; O4-C5-C6-C7 -114° | 0.73
- 3: H9-O1-C2-C3 43°; O1-C2-C3-O4 -35°; O4-C5-C6-C7 -48°; hydrogen bond O1-H···O4 2.23 Å | 1.54

OC[C@H]1O[C@@H]1[C@H]1CO1

- 1: H9-O1-C2-C3 51°; O1-C2-C3-O4 -40°; O4-C5-C6-C7 113° | 0.00
- 2: H9-O1-C2-C3 -58°; O1-C2-C3-O4 72°; O4-C5-C6-C7 111° | 0.69
- 3: H9-O1-C2-C3 62°; O1-C2-C3-O4 -164°; O4-C5-C6-C7 112° | 1.87
- 4: H9-O1-C2-C3 -178°; O1-C2-C3-O4 86°; O4-C5-C6-C7 112° | 2.64
- 5: H9-O1-C2-C3 -172°; O1-C2-C3-O4 -166°; O4-C5-C6-C7 110° | 2.82

OC[C@H]1O[C@@H]1[C@@H]1CO1

- 1: H9-O1-C2-C3 51°; O1-C2-C3-O4 -41°; O4-C5-C6-C7 23° | 0.00
- 2: H9-O1-C2-C3 -58°; O1-C2-C3-O4 71°; O4-C5-C6-C7 -96° | 3.13
- 3: H9-O1-C2-C3 63°; O1-C2-C3-O4 -165°; O4-C5-C6-C7 -96° | 4.14
- 4: H9-O1-C2-C3 -176°; O1-C2-C3-O4 -167°; O4-C5-C6-C7 -102° | 5.00

OC[C@H]1O[C@H]1Cc1ccccc1

- 1: H13-O1-C2-C3 42°; O1-C2-C3-O4 -31°; O4-C5-C6-C7 153°; C5-C6-C7-C8 80°; hydrogen bond O1-H···O4 2.27 Å | 0.00
- 2: H13-O1-C2-C3 65°; O1-C2-C3-O4 -165°; O4-C5-C6-C7 152°; C5-C6-C7-C8 69° | 0.03
- 3: H13-O1-C2-C3 -58°; O1-C2-C3-O4 72°; O4-C5-C6-C7 164°; C5-C6-C7-C8 -94° | 0.26
- 4: H13-O1-C2-C3 -58°; O1-C2-C3-O4 74°; O4-C5-C6-C7 160°; C5-C6-C7-C8 -96° | 0.29
- 5: H13-O1-C2-C3 -57°; O1-C2-C3-O4 74°; O4-C5-C6-C7 -81°; C5-C6-C7-C8 66° | 0.52